Deprotonation enthalpies (computed, isolated molecules, 298.15 K, machine-learned potential, ±0.6 kcal/mol)

**O=C(O)CC1CC=CC(=O)C1**

{"ion_formed": "O=C([O-])CC1CC=CC(=O)C1", "atom": "O", "deprotonation_enthalpy_kcal_per_mol": 337.4}
{"ion_formed": "O=C(O)[CH-]C1CC=CC(=O)C1", "atom": "C", "deprotonation_enthalpy_kcal_per_mol": 358.1}
{"ion_formed": "O=C1C=CCC(CC(=O)O)[CH-]1", "atom": "C", "deprotonation_enthalpy_kcal_per_mol": 363.0}

**CSc1cccc(NC(=O)CNC(C)=O)c1**

{"ion_formed": "CSc1cccc([N-]C(=O)CNC(C)=O)c1", "atom": "N", "deprotonation_enthalpy_kcal_per_mol": 337.1}
{"ion_formed": "CSc1cccc(NC(=O)C[N-]C(C)=O)c1", "atom": "N", "deprotonation_enthalpy_kcal_per_mol": 340.3}
{"ion_formed": "CSc1cccc(NC(=O)[CH-]NC(C)=O)c1", "atom": "C", "deprotonation_enthalpy_kcal_per_mol": 355.6}
{"ion_formed": "[CH2-]C(=O)NCC(=O)Nc1cccc(SC)c1", "atom": "C", "deprotonation_enthalpy_kcal_per_mol": 356.5}

**COc1cccc(CCC(N)=O)c1**

{"ion_formed": "COc1cccc(CCC([NH-])=O)c1", "atom": "N", "deprotonation_enthalpy_kcal_per_mol": 355.0}
{"ion_formed": "COc1cccc(C[CH-]C(N)=O)c1", "atom": "C", "deprotonation_enthalpy_kcal_per_mol": 367.7}